# Reaction energies, calculated (isolated molecules, 298.15 K, machine-learned potential, ±4 kJ/mol)

reaction                                                                                                                  ΔH (kJ/mol)
O=C(NC(F)c1ccccc1)c1ccccc1 + ClCl (chlorine) -> O=C(NC(F)c1ccccc1)c1ccc(Cl)cc1 + Cl (hydrogen chloride)                   -121
O=C(NC(F)c1ccccc1)c1ccccc1 + O[N+](=O)[O-] (nitric acid) -> O=C(NC(F)c1ccccc1)c1ccc([N+](=O)[O-])cc1 + O (water)          -121
O=C(NC(F)c1ccccc1)c1ccccc1 + C (methane) -> Cc1ccccc1 (toluene) + O=CNC(F)c1ccccc1                                        38
O=C(NC(F)c1ccccc1)c1ccccc1 + ClCl (chlorine) -> O=C(NC(F)c1ccc(Cl)cc1)c1ccccc1 + Cl (hydrogen chloride)                   -122
O=C(NC(F)c1ccccc1)c1ccccc1 + O (water) -> NC(F)c1ccccc1 + O=C(O)c1ccccc1 (benzoic acid)                                   2
O=C(NC(F)c1ccccc1)c1ccccc1 + C (methane) -> Cc1ccccc1 (toluene) + O=C(NCF)c1ccccc1                                        25
O=C(NC(F)c1ccccc1)c1ccccc1 + O[N+](=O)[O-] (nitric acid) -> O=C(NC(F)c1ccccc1[N+](=O)[O-])c1ccccc1 + O (water)            -115
O=C(NC(F)c1ccccc1)c1ccccc1 + ClCl (chlorine) -> O=C(NC(F)(Cl)c1ccccc1)c1ccccc1 + Cl (hydrogen chloride)                   -110
O=C(NC(O)C(=O)O)c1ccccc1 + C (methane) -> Cc1ccccc1 (toluene) + O=CNC(O)C(=O)O                                            41
O=C(NC(O)C(=O)O)c1ccccc1 + O[N+](=O)[O-] (nitric acid) -> O=C(NC(O)C(=O)O)c1cccc([N+](=O)[O-])c1 + O (water)              -119
O=C(NC(O)C(=O)O)c1ccccc1 + ClCl (chlorine) -> O=C(NC(O)C(=O)O)c1cccc(Cl)c1 + Cl (hydrogen chloride)                       -117
O=C(NC(O)C(=O)O)c1ccccc1 -> O=C(NCO)c1ccccc1 + O=C=O (carbon dioxide)                                                     -18
O=C(NC(O)C(=O)O)c1ccccc1 + CO (methanol) -> COC(=O)C(O)NC(=O)c1ccccc1 + O (water)                                         -1
O=C(NC(O)C(=O)O)c1ccccc1 -> O=C(O)C(=O)NC(=O)c1ccccc1 + [H][H] (hydrogen)                                                 69
O=C(NC(O)C(=O)O)c1ccccc1 + CN (methylamine) -> CNC(=O)C(O)NC(=O)c1ccccc1 + O (water)                                      -42
O=C(NC(O)C(=O)O)c1ccccc1 + O[N+](=O)[O-] (nitric acid) -> O=C(NC(O)C(=O)O)c1ccc([N+](=O)[O-])cc1 + O (water)              -117
O=C(NC(O)C(F)(F)F)c1ccccc1 + C (methane) -> CC(O)NC(=O)c1ccccc1 + FC(F)F (fluoroform)                                     9
O=C(NC(O)C(F)(F)F)c1ccccc1 + O[N+](=O)[O-] (nitric acid) -> O=C(NC(O)C(F)(F)F)c1ccccc1[N+](=O)[O-] + O (water)            -98
O=C(NC(O)C(F)(F)F)c1ccccc1 + ClCl (chlorine) -> O=C(NC(O)C(F)(F)F)c1cccc(Cl)c1 + Cl (hydrogen chloride)                   -119
O=C(NC(O)C(F)(F)F)c1ccccc1 + C (methane) -> CC(F)(F)F + O=C(NCO)c1ccccc1                                                  -4
O=C(NC(O)C(F)(F)F)c1ccccc1 + O (water) -> NC(O)C(F)(F)F + O=C(O)c1ccccc1 (benzoic acid)                                   11
O=C(NC(O)C(F)(F)F)c1ccccc1 + O[N+](=O)[O-] (nitric acid) -> O=C(NC(O)C(F)(F)F)c1ccc([N+](=O)[O-])cc1 + O (water)          -116
O=C(NC(O)C(F)(F)F)c1ccccc1 + ClCl (chlorine) -> O=C(NC(O)(Cl)C(F)(F)F)c1ccccc1 + Cl (hydrogen chloride)                   -119
O=C(NC(O)C(F)(F)F)c1ccccc1 + ClCl (chlorine) -> O=C(NC(O)C(F)(F)F)c1ccc(Cl)cc1 + Cl (hydrogen chloride)                   -115
O=C(NC(O)[N+](=O)[O-])c1ccccc1 + O[N+](=O)[O-] (nitric acid) -> O=C(NC(O)[N+](=O)[O-])c1cccc([N+](=O)[O-])c1 + O (water)  -120
O=C(NC(O)[N+](=O)[O-])c1ccccc1 + 3 [H][H] (hydrogen) -> NC(O)NC(=O)c1ccccc1 + 2 O (water)                                 -471
O=C(NC(O)[N+](=O)[O-])c1ccccc1 + C (methane) -> Cc1ccccc1 (toluene) + O=CNC(O)[N+](=O)[O-]                                41
O=C(NC(O)[N+](=O)[O-])c1ccccc1 -> O=C(NC(=O)[N+](=O)[O-])c1ccccc1 + [H][H] (hydrogen)                                     73
O=C(NC(O)[N+](=O)[O-])c1ccccc1 + ClCl (chlorine) -> O=C(NC(O)(Cl)[N+](=O)[O-])c1ccccc1 + Cl (hydrogen chloride)           -111
O=C(NC(O)[N+](=O)[O-])c1ccccc1 + O[N+](=O)[O-] (nitric acid) -> O=C(NC(O)[N+](=O)[O-])c1ccc([N+](=O)[O-])cc1 + O (water)  -118
O=C(NC(O)[N+](=O)[O-])c1ccccc1 + ClCl (chlorine) -> O=C(NC(O)[N+](=O)[O-])c1ccc(Cl)cc1 + Cl (hydrogen chloride)           -120
O=C(NC(O)[N+](=O)[O-])c1ccccc1 + ClCl (chlorine) -> O=C(NC(O)[N+](=O)[O-])c1ccccc1Cl + Cl (hydrogen chloride)             -112